## Conformers of c1ccc(SC[C@H](Nc2cnccn2)c2nccnn2)nc1, computed (gas phase, atoms numbered as in the SMILES, hydrogens last, from a machine-learned potential, ±0.1 kcal/mol)

conformer: shape | ΔE (kcal/mol)
1: C3-C4-S5-C6 -164°; C4-S5-C6-C7 -90°; S5-C6-C7-N8 80°; C6-C7-N8-C9 176°; C7-N8-C9-C10 172°; hydrogen bond N8-H···N21 1.97 Å | 0.00
2: C3-C4-S5-C6 171°; C4-S5-C6-C7 -87°; S5-C6-C7-N8 -169°; C6-C7-N8-C9 167°; C7-N8-C9-C10 164° | 1.26
3: C3-C4-S5-C6 -168°; C4-S5-C6-C7 86°; S5-C6-C7-N8 54°; C6-C7-N8-C9 176°; C7-N8-C9-C10 -21° | 1.37
4: C3-C4-S5-C6 180°; C4-S5-C6-C7 -171°; S5-C6-C7-N8 64°; C6-C7-N8-C9 175°; C7-N8-C9-C10 166° | 2.40
5: C3-C4-S5-C6 178°; C4-S5-C6-C7 -79°; S5-C6-C7-N8 -61°; C6-C7-N8-C9 176°; C7-N8-C9-C10 167° | 2.55